Enthalpies of isomers, computed (isolated molecules, 298.15 K):

C5H6N4O2 (±0.02 eV):

isomer: relative enthalpy (eV)
NC(=O)c1c[nH]c(C(N)=O)n1: 0.000
NC(=O)c1c[nH]c(=O)nc1N: 0.163
COC(=O)c1cnc(N)nn1: 2.333
COc1nncc(C(N)=O)n1: 2.394
O/N=C\COc1ncncn1: 3.571
NC(=O)ONc1ccnnc1: 3.617
CC(=O)ONc1nccnn1: 3.999
CNc1ncncc1[N+](=O)[O-]: 4.281
O=C(NC1CC1)c1nnno1: 4.457
OCc1nncc(/C=N/O)n1: 4.570
NCc1ccnc([N+](=O)[O-])n1: 4.718
N#CCC[C@@](N)(C#N)[N+](=O)[O-]: 4.959

C8H10N2O2S (±0.01 eV):

C[S@@](=O)C/C(=N\O)c1ccncc1: 0.000
C[S@@](=O)C/C(=N/O)c1ccncc1: 0.127